## Calculated geometry (gas phase, Å, at the energy minimum)

### C=C[C@@H]1CC[C@@]2(/C=C/c3cnsn3)CN[C@](C=C)(OC)[C@@H]12, C16H21N3OS

42
C=C[C@@H]1CC[C@@]2(/C=C/c3cnsn3)CN[C@](C=C)(OC)[C@@H]12 C16H21N3OS
C -0.597 -2.191 -1.983
H 4.854 0.859 -0.195
C 0.419 0.411 0.292
N -1.753 -1.802 -5.484
H 1.548 0.015 2.065
C -0.863 -1.094 -1.266
H -2.548 -0.064 0.306
N -0.715 -3.500 -4.009
C -0.519 -0.846 0.171
O -1.153 2.123 0.034
H -0.094 -3.043 -1.547
H -2.576 3.496 -0.345
C 0.502 2.391 3.202
C -1.544 -1.378 -4.254
C -0.427 1.429 1.073
H 0.655 0.830 -0.686
H 1.077 3.148 3.715
H -1.859 3.640 1.273
C 2.917 0.705 0.611
C -2.203 2.938 0.509
C 1.704 -0.087 0.985
C 0.274 -1.970 0.855
H 2.421 -2.135 1.295
H 2.873 1.767 0.830
C 1.733 -1.578 0.660
C 4.020 0.215 0.046
H -3.024 2.343 0.920
H 2.028 -1.730 -0.381
H -2.177 -1.292 1.533
H 0.771 3.242 1.300
N -1.255 0.573 1.881
C 0.335 2.437 1.882
S -1.221 -3.342 -5.545
H 0.041 -1.952 1.921
H -1.818 -0.370 -3.983
H 4.124 -0.835 -0.188
H -1.967 1.072 2.396
H 0.079 1.588 3.789
H -1.364 -0.256 -1.743
H 0.020 -2.960 0.481
C -1.771 -0.449 0.975
C -0.948 -2.348 -3.391

Rotational constants (GHz): 0.497, 0.149, 0.132

### C=C[C@@H]1CC[C@]2(/C=C/c3cnsn3)CN[C@@](C=C)(OC)[C@@H]12, C16H21N3OS

42
C=C[C@@H]1CC[C@]2(/C=C/c3cnsn3)CN[C@@](C=C)(OC)[C@@H]12 C16H21N3OS
C -3.453 0.598 1.645
H -1.028 -1.986 -2.385
C -0.596 -0.931 0.066
H -4.294 0.339 2.271
H -2.964 -0.861 -1.727
H -3.045 1.596 1.740
H 0.934 -2.776 -1.110
H 0.738 -3.688 1.884
N 1.587 -1.534 0.525
H -0.669 -1.232 3.081
C 0.417 -0.979 1.202
H 2.661 0.200 2.027
C 0.157 -3.090 2.575
N 2.720 4.580 -1.466
C 1.731 0.509 2.509
H 2.808 2.745 -0.499
H 2.246 -1.636 -1.483
C 0.903 0.623 -1.265
H -1.436 1.036 0.048
O 0.634 0.362 1.630
H -0.983 -1.955 -0.014
H -0.579 -0.514 -3.232
C 1.329 -1.774 -0.910
H -2.318 0.718 -2.115
C 1.228 2.927 -2.076
C -2.931 -0.275 0.784
S 1.768 5.184 -2.646
H 2.010 -2.310 1.006
C 2.318 3.344 -1.251
H -3.358 -1.272 0.711
C -2.084 -0.226 -1.625
H 1.784 1.563 2.766
C 0.252 -0.731 -1.204
H -0.262 1.548 -2.775
C -1.771 0.011 -0.111
C -0.837 -0.920 -2.256
H 1.596 -0.076 3.423
H -0.262 -3.601 3.430
C 0.557 1.632 -2.074
N 0.828 3.883 -2.906
C -0.059 -1.791 2.381
H 1.723 0.760 -0.572

Rotational constants (GHz): 0.469, 0.171, 0.159

### C=C[C@@H]1CC[C@@]2(CCO)CCN[C@@H]([N+](=O)[O-])[C@@H]12, C12H20N2O3

37
C=C[C@@H]1CC[C@@]2(CCO)CCN[C@@H]([N+](=O)[O-])[C@@H]12 C12H20N2O3
H -1.511 -4.384 1.129
N 1.711 -2.089 0.444
C 1.406 -0.607 0.401
C -1.366 -2.414 0.393
H 0.776 2.046 -3.440
O 1.551 -2.699 -0.600
H -0.907 -0.820 1.689
C -1.796 1.152 -0.490
C 0.606 1.284 -2.675
H 2.172 1.849 1.043
H 2.361 -0.349 2.163
H 0.010 -0.770 -1.196
H 1.476 2.198 -0.988
H -2.920 0.191 1.132
C 0.466 1.946 -1.319
C -2.354 -0.082 0.243
C -1.337 -3.341 1.349
H -0.060 2.896 -1.442
C 1.387 1.400 1.668
H -0.304 0.738 -2.942
C -1.136 -0.956 0.632
H -0.069 2.865 1.056
C 0.026 -0.360 -0.186
H -1.121 -3.076 2.375
O 1.721 0.399 -2.612
H -0.737 1.451 1.859
O 2.139 -2.566 1.481
H 1.514 1.786 2.678
H 1.745 -0.131 -3.410
H -2.249 2.087 -0.158
H -3.033 -0.641 -0.401
N 1.498 -0.056 1.725
C -0.282 1.152 -0.238
C 0.012 1.778 1.136
H 2.160 -0.232 -0.302
H -1.985 1.067 -1.562
H -1.569 -2.709 -0.633

Rotational constants (GHz): 0.600, 0.437, 0.389

### C=C[C@@H]1CC[C@@]2(CCO)CCN[C@H]([N+](=O)[O-])[C@@H]12, C12H20N2O3

37
C=C[C@@H]1CC[C@@]2(CCO)CCN[C@H]([N+](=O)[O-])[C@@H]12 C12H20N2O3
H -3.744 1.025 -1.945
C -1.631 1.105 1.405
H 1.118 -2.470 -0.736
H -1.240 -1.573 0.980
C -0.231 0.552 -0.514
H 2.307 -0.716 -0.113
H 0.404 1.564 2.011
H -0.786 0.242 -2.567
C -0.185 -0.251 -1.802
H 2.211 0.917 0.512
O 1.756 -1.167 -2.850
C 2.558 -0.585 1.991
O 1.743 0.969 -2.496
C -3.234 1.963 -1.764
C -1.688 0.876 -0.125
H 0.306 1.488 -0.680
C 1.900 -0.116 0.703
H -0.562 -2.096 -2.500
H -2.407 0.524 1.900
C 0.368 -0.156 0.716
H 4.235 0.344 1.665
C -0.222 0.681 1.861
H -2.304 0.003 -0.345
N -0.601 -1.587 -1.630
C -2.226 2.037 -0.895
N 1.247 -0.143 -2.427
C 0.049 -2.325 -0.547
O 3.974 -0.547 1.904
H 2.210 0.012 2.839
H 0.306 -2.145 1.578
H -0.411 -3.311 -0.504
H -0.236 0.132 2.803
H -1.820 2.150 1.647
H -3.577 2.830 -2.308
H 2.314 -1.625 2.199
H -1.733 2.991 -0.730
C -0.169 -1.593 0.766

Rotational constants (GHz): 0.583, 0.407, 0.316